Calculated acidities (isolated molecules, 298.15 K, machine-learned potential, ±2 kJ/mol)

CCC1CCCC1S:

ion formed,atom,deprotonation enthalpy (kJ/mol)
CCC1CCCC1[S-],S,1469.8

CCC1CCCC1S(C)(=O)=O:

ion formed,atom,deprotonation enthalpy (kJ/mol)
[CH2-]S(=O)(=O)C1CCCC1CC,C,1529.5
CCC1CCC[C-]1S(C)(=O)=O,C,1545.3

CCC1CCCC1[N+](=O)[O-]:

ion formed,atom,deprotonation enthalpy (kJ/mol)
CCC1CCC[C-]1[N+](=O)[O-],C,1484.1

CN(C)C1CCCC1C#N:

ion formed,atom,deprotonation enthalpy (kJ/mol)
CN(C)C1CCC[C-]1C#N,C,1550.2

CN(C)C1CCCC1C=O:

ion formed,atom,deprotonation enthalpy (kJ/mol)
CN(C)C1CCC[C-]1C=O,C,1504.3

CN(C)C1CCCC1N:

ion formed,atom,deprotonation enthalpy (kJ/mol)
CN(C)C1CCCC1[NH-],N,1642.8

CN(C)C1CCCC1S:

ion formed,atom,deprotonation enthalpy (kJ/mol)
CN(C)C1CCCC1[S-],S,1473.9